Computed conformers (isolated molecules, atoms numbered as in the SMILES, hydrogens last, from a machine-learned potential, ±0.004 eV)

O=S(=O)(Nc1nnon1)c1ccc2ccc3nnccc3c2c1:

conformer,shape,ΔE (eV)
1,O1-S2-N4-C5 50°; S2-N4-C5-N6 177°; O1-S2-C10-C11 158°,0.000
2,O1-S2-N4-C5 25°; S2-N4-C5-N6 41°; O1-S2-C10-C11 157°,0.021
3,O1-S2-N4-C5 -178°; S2-N4-C5-N6 -179°; O1-S2-C10-C11 162°,0.035
4,O1-S2-N4-C5 -33°; S2-N4-C5-N6 158°; O1-S2-C10-C11 27°,0.037
5,O1-S2-N4-C5 -24°; S2-N4-C5-N6 -43°; O1-S2-C10-C11 24°,0.048

C=CO[C@@H](/C=C/C(C)(C)C)C1CCC1:

conformer,shape,ΔE (eV)
1,C1-C2-O3-C4 -1°; C2-O3-C4-C5 76°; O3-C4-C5-C6 -137°; C5-C6-C7-C8 0°; O3-C4-C11-C12 51°,0.000
2,C1-C2-O3-C4 -7°; C2-O3-C4-C5 80°; O3-C4-C5-C6 10°; C5-C6-C7-C8 121°; O3-C4-C11-C12 53°,0.002
3,C1-C2-O3-C4 178°; C2-O3-C4-C5 69°; O3-C4-C5-C6 -126°; C5-C6-C7-C8 -1°; O3-C4-C11-C12 66°,0.024
4,C1-C2-O3-C4 -1°; C2-O3-C4-C5 75°; O3-C4-C5-C6 -138°; C5-C6-C7-C8 3°; O3-C4-C11-C12 -72°,0.026
5,C1-C2-O3-C4 -1°; C2-O3-C4-C5 74°; O3-C4-C5-C6 -139°; C5-C6-C7-C8 -3°; O3-C4-C11-C12 -73°,0.040

C=CO[C@@H](/C=C\C(C)(C)C)C1CCC1:

conformer,shape,ΔE (eV)
1,C1-C2-O3-C4 -3°; C2-O3-C4-C5 75°; O3-C4-C5-C6 -143°; C5-C6-C7-C8 9°; O3-C4-C11-C12 173°,0.000
2,C1-C2-O3-C4 168°; C2-O3-C4-C5 69°; O3-C4-C5-C6 -130°; C5-C6-C7-C8 6°; O3-C4-C11-C12 171°,0.038
3,C1-C2-O3-C4 9°; C2-O3-C4-C5 141°; O3-C4-C5-C6 -131°; C5-C6-C7-C8 67°; O3-C4-C11-C12 48°,0.043
4,C1-C2-O3-C4 0°; C2-O3-C4-C5 155°; O3-C4-C5-C6 -126°; C5-C6-C7-C8 -58°; O3-C4-C11-C12 -171°,0.052

CC#CC=C=CC(C)(C)C:

conformer,shape,ΔE (eV)
1,C5-C6-C7-C8 120°,0.000
2,C5-C6-C7-C8 -123°,0.000

Oc1cccc(/C=C/c2ccncc2)c1:

conformer,shape,ΔE (eV)
1,H16-O1-C2-C3 -1°; C5-C6-C7-C8 179°; C7-C8-C9-C10 -179°,0.000
2,H16-O1-C2-C3 1°; C5-C6-C7-C8 -2°; C7-C8-C9-C10 2°,0.003
3,H16-O1-C2-C3 -179°; C5-C6-C7-C8 10°; C7-C8-C9-C10 9°,0.009

Oc1cccc(/C=C\c2ccncc2)c1:

conformer,shape,ΔE (eV)
1,H16-O1-C2-C3 -177°; C5-C6-C7-C8 143°; C7-C8-C9-C10 142°,0.000
2,H16-O1-C2-C3 -1°; C5-C6-C7-C8 42°; C7-C8-C9-C10 -143°,0.017
3,H16-O1-C2-C3 -180°; C5-C6-C7-C8 44°; C7-C8-C9-C10 35°,0.022
4,H16-O1-C2-C3 0°; C5-C6-C7-C8 -140°; C7-C8-C9-C10 -144°,0.023